# Vibrations, calculated (gas phase, harmonic)

## C[S@@](=O)C(=N)CCl, C3H6ClNOS

Harmonic vibrations (cm^-1): 61, 104, 150, 194, 223, 295, 335, 373, 468, 538, 588, 688, 790, 903, 953, 972, 1020, 1059, 1116, 1183, 1286, 1324, 1344, 1456, 1475, 1478, 1706, 3046, 3091, 3154, 3161, 3166, 3314
Zero-point energy: 58.6 kcal/mol
Entropy at 298.15 K (vibrations below 60 cm^-1 counted as 60): 380.5 J/(mol K)
Rotational constants (GHz): 2.862, 1.273, 1.050

## C(#C[C@@H]1CCC[C@@H]2NCC[C@H]2C1)c1cnsc1, C14H18N2S

Harmonic vibrations (cm^-1): 8, 32, 34, 79, 109, 123, 140, 172, 218, 256, 306, 323, 344, 347, 391, 443, 471, 476, 503, 510, 543, 572, 594, 639, 644, 688, 789, 797, 804, 804, 846, 847, 875, 887, 896, 908, 929, 948, 964, 998, 1024, 1036, 1047, 1056, 1069, 1104, 1113, 1130, 1148, 1162, 1189, 1194, 1216, 1234, 1248, 1249, 1258, 1298, 1304, 1308, 1326, 1332, 1340, 1353, 1365, 1367, 1376, 1390, 1395, 1402, 1409, 1414, 1448, 1489, 1493, 1496, 1500, 1502, 1526, 1564, 2295, 2902, 2956, 3016, 3017, 3024, 3028, 3037, 3046, 3064, 3066, 3076, 3079, 3088, 3096, 3115, 3211, 3250, 3531
Zero-point energy: 187.3 kcal/mol
Entropy at 298.15 K (vibrations below 60 cm^-1 counted as 60): 521.6 J/(mol K)
Rotational constants (GHz): 1.193, 0.139, 0.128

## CC(C)COC(=O)c1cccc(N)c1, C11H15NO2

Harmonic vibrations (cm^-1): 29, 40, 53, 77, 152, 161, 219, 225, 236, 266, 270, 285, 322, 376, 395, 427, 436, 472, 525, 545, 558, 627, 686, 696, 767, 802, 819, 842, 894, 906, 919, 936, 944, 965, 988, 990, 1014, 1035, 1089, 1128, 1141, 1163, 1184, 1205, 1209, 1267, 1318, 1325, 1342, 1350, 1352, 1382, 1408, 1416, 1431, 1488, 1497, 1500, 1502, 1511, 1519, 1529, 1639, 1655, 1672, 1771, 3028, 3029, 3051, 3067, 3100, 3105, 3118, 3122, 3128, 3174, 3190, 3197, 3228, 3569, 3672
Zero-point energy: 153.9 kcal/mol
Entropy at 298.15 K (vibrations below 60 cm^-1 counted as 60): 492.8 J/(mol K)
Rotational constants (GHz): 1.784, 0.306, 0.278

## ONc1ncc[nH]1, C3H5N3O

Harmonic vibrations (cm^-1): 74, 206, 314, 390, 494, 513, 633, 677, 714, 750, 865, 906, 928, 1005, 1047, 1091, 1135, 1183, 1304, 1380, 1394, 1418, 1547, 1557, 1615, 3267, 3294, 3519, 3690, 3830
Zero-point energy: 58.2 kcal/mol
Entropy at 298.15 K (vibrations below 60 cm^-1 counted as 60): 328.3 J/(mol K)
Rotational constants (GHz): 7.562, 2.134, 1.702